Deprotonation enthalpies of CCC=CC=CN, calculated (isolated molecules, 298.15 K, machine-learned potential, ±1.8 kJ/mol):

ion formed,atom,deprotonation enthalpy (kJ/mol)
CCC=CC=C[NH-],N,1516.7